Isomers of C5H10O3Si (computed, gas phase, 298.15 K, machine-learned potential, ±0.8 kJ/mol)

isomer,relative enthalpy (kJ/mol)
O=C(C[SiH3])[C@H](O)[C@H]1CO1,0.0
O=C(C[SiH3])[C@H](O)[C@@H]1CO1,6.3